Bonds broken and formed, computed (gas phase, 298.15 K, bond dissociation enthalpies in kJ/mol, ±2 kJ/mol)

N#CC(O)CC(=O)CCl + OO -> OCCl + N#CC(O)CC(=O)O; broken C-C in N#CC(O)CC(=O)CCl 342, O-O in OO 210; formed C-O in OCCl 396, C-O in N#CC(O)CC(=O)O 466; ΔH 552 - 862 = -310 kJ/mol

N#CCC(O)CC(=O)CC(F)F + N -> NCC(F)F + N#CCC(O)CC=O; broken C-C in N#CCC(O)CC(=O)CC(F)F 362, N-H in N 449; formed C-N in NCC(F)F 371, C-H in N#CCC(O)CC=O 380; ΔH 811 - 751 = 60 kJ/mol